**Heats of reaction (calculated, gas phase, 298.15 K, ±0.7 kcal/mol)**

{"reaction": "CNC1CCCC1C#N + chlorine, ClCl = CNC1C(Cl)CCC1C#N + hydrogen chloride, Cl", "delta_h_kcal_per_mol": -30.8}
{"reaction": "NC(=O)C1CC(=O)N(Br)C1 + chlorine, ClCl = NC(=O)C1CN(Br)C(=O)C1Cl + hydrogen chloride, Cl", "delta_h_kcal_per_mol": -27.0}